## Isomers (calculated, isolated molecules, 298.15 K)

### C11H14ClN3O (±1.1 kJ/mol)

isomer	ΔH relative to the lowest isomer listed (kJ/mol)
C=C[C@H]1[C@H](C(=O)n2ccnc2)CNC[C@H]1Cl	0
C=C[C@@H]1[C@H](C(=O)n2ccnc2)CNC[C@H]1Cl	5
C=C[C@H]1[C@H](Cl)CNC[C@@H]1C(=O)n1ccnc1	6
C=C[C@H]1[C@@H](Cl)CNC[C@H]1C(=O)n1ccnc1	12

### C12H14O (±2 kJ/mol)

isomer	ΔH relative to the lowest isomer listed (kJ/mol)
C=Cc1cccc(C(=O)CCC)c1	0
CCC(=O)c1cccc(C2CC2)c1	28
C=C(C)[C@H](c1ccccc1)[C@@H]1CO1	124
CC#C[C@H](CCO)c1ccccc1	127
c1ccc([C@H](C2CC2)[C@H]2CO2)cc1	163
CC#C[C@H](COC)c1ccccc1	169

### C4H8ClNSi (±1.4 kJ/mol)

isomer	ΔH relative to the lowest isomer listed (kJ/mol)
N#C[C@H]([SiH3])CCCl	0
N#C[C@H](Cl)CC[SiH3]	20
[SiH3]/N=C/C=C/CCl	34

### C14H18N4O2S2 (±4 kJ/mol)

isomer	ΔH relative to the lowest isomer listed (kJ/mol)
NC(=O)CS[C@H]1c2cnncc2[C@@H]1C(=O)N[C@H]1CCCCS1	0
O=S(=O)(c1ccnnn1)[C@H]1CCC[C@@H](SCc2ccc[nH]2)C1	124

### C3H8BBrO4 (±1.7 kJ/mol)

isomer	ΔH relative to the lowest isomer listed (kJ/mol)
OB(O)C[C@H](O)[C@@H](O)Br	0
OB(O)[C@H](O)[C@H](O)CBr	24

### C10H9N11O3 (±1.4 kJ/mol)

isomer	ΔH relative to the lowest isomer listed (kJ/mol)
O=C(Nc1cnnnc1)Nc1ncc(O/C=C\Nc2nnn[nH]2)o1	0
O=C(Nc1cnnnc1)Nc1ncc(O/C=C/Nc2nnn[nH]2)o1	11

### C4H9O4P (±1.7 kJ/mol)

isomer	ΔH relative to the lowest isomer listed (kJ/mol)
O=P(O)(O)[C@H]1CCCO1	0
CO[P@](C)(=O)OCC=O	65
COP(=O)(CC=O)OC	81

### C4H5N5O3 (±2 kJ/mol)

isomer	ΔH relative to the lowest isomer listed (kJ/mol)
NC(=O)Nc1ncc([N+](=O)[O-])[nH]1	0
CC(=O)N(C=O)Nc1nnno1	91
Cc1nnc([N+](=O)[O-])n1C(N)=O	128
CC(=O)[C@H](c1nnn[nH]1)[N+](=O)[O-]	242